Calculated positions (pm), relaxed molecules. Atoms in the order of the SMILES, hydrogens last

# CSC1=C[C@H]1CCl

atom,x (pm),y (pm),z (pm)
C1,103.0,74.4,-194.4
S2,-53.1,153.6,-150.6
C3,-80.4,86.7,4.1
C4,-154.5,76.0,110.7
C5,-22.5,4.2,115.6
C6,-19.6,-145.6,106.3
Cl7,134.5,-204.5,34.6
H8,179.8,98.8,-121.8
H9,91.0,-33.2,-201.2
H10,130.4,114.8,-291.5
H11,-242.1,103.3,166.0
H12,59.2,45.9,174.3
H13,-25.8,-192.2,204.4
H14,-100.0,-182.2,43.0

# N[C@H](O)C(=O)NCc1ccncc1

atom,x (pm),y (pm),z (pm)
N1,151.9,-6.5,272.4
C2,237.2,-67.4,173.8
O3,354.4,5.4,148.8
C4,162.2,-85.1,41.4
O5,221.8,-73.6,-64.9
N6,32.3,-117.2,53.4
C7,-53.0,-137.7,-62.1
C8,-126.6,-12.6,-102.8
C9,-264.6,-2.8,-91.5
C10,-327.3,115.6,-129.2
N11,-262.2,222.0,-176.2
C12,-129.3,211.4,-186.9
C13,-57.5,97.9,-152.1
H14,140.1,91.7,250.3
H15,195.7,-11.4,363.4
H16,262.3,-167.6,210.2
H17,368.3,0.1,53.1
H18,-7.1,-107.2,145.6
H19,11.6,-171.0,-143.2
H20,-123.9,-217.2,-39.3
H21,-323.4,-85.6,-54.1
H22,-434.8,125.3,-121.1
H23,-78.0,298.5,-225.8
H24,50.0,94.8,-163.5

# O=C(O)[C@H](CCO)CCCl

atom,x (pm),y (pm),z (pm)
O1,-4.3,-213.3,118.5
C2,-69.8,-113.2,103.2
O3,-188.9,-95.2,162.7
C4,-26.7,8.4,24.8
C5,58.2,-32.1,-95.0
C6,-23.4,-97.9,-205.2
O7,-102.3,-206.3,-159.4
C8,48.0,98.9,124.0
C9,96.1,230.3,66.0
Cl10,-38.6,326.8,-1.6
H11,-206.6,-175.4,213.4
H12,-116.6,60.3,-8.6
H13,137.5,-99.1,-61.3
H14,105.9,56.1,-138.1
H15,-94.2,-26.0,-246.4
H16,43.0,-129.5,-286.1
H17,-45.5,-266.2,-110.1
H18,135.8,45.7,161.5
H19,-16.9,119.6,209.1
H20,167.5,216.6,-14.5
H21,141.8,291.5,143.2

# Cc1ccc([C@@H]2C=C[C@H]([SiH3])C=C2)cc1

atom,x (pm),y (pm),z (pm)
C1,-142.4,445.9,46.3
C2,-130.4,296.6,33.3
C3,-243.6,215.7,26.9
C4,-232.3,77.9,12.0
C5,-107.4,17.1,3.1
C6,-94.6,-133.4,-12.6
C7,-24.1,-194.9,105.2
C8,90.3,-263.2,96.7
C9,164.2,-285.5,-31.5
Si10,332.8,-200.8,-24.7
C11,87.3,-237.6,-150.6
C12,-27.1,-169.2,-142.1
C13,6.1,97.7,9.8
C14,-5.3,235.2,24.6
H15,-234.0,473.4,98.1
H16,-144.4,493.3,-52.0
H17,-58.1,487.4,101.3
H18,-341.7,260.9,34.2
H19,-321.6,16.9,7.5
H20,-197.0,-172.7,-15.4
H21,-71.0,-181.1,201.8
H22,134.1,-304.3,186.9
H23,186.6,-392.4,-42.8
H24,315.0,-55.2,-9.1
H25,410.3,-252.8,89.9
H26,407.4,-227.7,-149.4
H27,128.8,-259.0,-248.4
H28,-76.0,-135.9,-232.9
H29,104.2,52.1,3.7
H30,84.1,296.0,30.0